Enthalpies of isomers of C9H14O3, computed (isolated molecules, 298.15 K, ±0.9 kJ/mol)

isomer                           ΔH relative to the lowest isomer listed (kJ/mol)
O=C(C[C@@H]1CO1)C[C@@H](O)C1CC1  0.0
O=C(C[C@@H]1CO1)C[C@H](O)C1CC1   4.8